Bond dissociation enthalpies of C#CC1=CC(OC)C1 (computed, gas phase, 298.15 K, machine-learned potential, ±1.9 kJ/mol):

bond	radicals formed	bond dissociation enthalpy (kJ/mol)
C-C	[C]#C + COC1C=[C]C1	589
C-H	[C]#CC1=CC(OC)C1 + [H]	547
C-H	C#CC1=[C]C(OC)C1 + [H]	470
C-H	C#CC1=CC(O[CH2])C1 + [H]	403
C-H	C#CC1=CC(OC)[CH]1 + [H]	389
C-O	C#CC1=CC([O])C1 + [CH3]	349
C-H	C#CC1=C[C](OC)C1 + [H]	345
C-O	C#CC1=C[CH]C1 + C[O]	307